## Conformers (calculated, isolated molecules, atoms numbered as in the SMILES, hydrogens last, ±0.1 kcal/mol)

### O=C(N[C@H]1CCCCS1)O[C@H]1CCCCCCN1

conformer: shape, ΔE (kcal/mol)
1: O1-C2-N3-C4 10°; C2-N3-C4-C5 88°; O1-C2-O10-C11 -1°; C2-O10-C11-C12 168°; N3 on C4 equatorial, 0.00
2: O1-C2-N3-C4 -13°; C2-N3-C4-C5 145°; O1-C2-O10-C11 0°; C2-O10-C11-C12 85°; N3 on C4 equatorial, 1.28
3: O1-C2-N3-C4 16°; C2-N3-C4-C5 -58°; O1-C2-O10-C11 -2°; C2-O10-C11-C12 168°; N3 on C4 equatorial, 1.80
4: O1-C2-N3-C4 -10°; C2-N3-C4-C5 73°; O1-C2-O10-C11 -2°; C2-O10-C11-C12 168°; N3 on C4 axial; hydrogen bond N18-H···O1 2.25 Å, 3.22
5: O1-C2-N3-C4 5°; C2-N3-C4-C5 87°; O1-C2-O10-C11 -1°; C2-O10-C11-C12 166°, 4.67

### O=C(N[C@H]1CCCCS1)O[C@@H]1CCCCCCN1

1: O1-C2-N3-C4 166°; C2-N3-C4-C5 156°; O1-C2-O10-C11 -1°; C2-O10-C11-C12 -165°; N3 on C4 equatorial, 0.00
2: O1-C2-N3-C4 -14°; C2-N3-C4-C5 144°; O1-C2-O10-C11 0°; C2-O10-C11-C12 -169°; N3 on C4 equatorial; hydrogen bond N18-H···O1 2.23 Å, 2.47
3: O1-C2-N3-C4 7°; C2-N3-C4-C5 82°; O1-C2-O10-C11 0°; C2-O10-C11-C12 -166°, 3.37
4: O1-C2-N3-C4 9°; C2-N3-C4-C5 91°; O1-C2-O10-C11 -2°; C2-O10-C11-C12 -81°; N3 on C4 equatorial, 4.98
5: O1-C2-N3-C4 163°; C2-N3-C4-C5 158°; O1-C2-O10-C11 -6°; C2-O10-C11-C12 -81°; N3 on C4 equatorial, 5.09

### O=C(N[C@H]1CCCCS[C@@H](C#Cc2ccccc2)N1)c1cc[nH]c1

1: O1-C2-N3-C4 4°; C2-N3-C4-C5 164°; O1-C2-C20-C21 178°, 0.00
2: O1-C2-N3-C4 5°; C2-N3-C4-C5 164°; O1-C2-C20-C21 176°, 0.05
3: O1-C2-N3-C4 -1°; C2-N3-C4-C5 -72°; O1-C2-C20-C21 179°; hydrogen bond N19-H···O1 2.20 Å, 0.68
4: O1-C2-N3-C4 6°; C2-N3-C4-C5 114°; O1-C2-C20-C21 -17°, 2.40
5: O1-C2-N3-C4 7°; C2-N3-C4-C5 80°; O1-C2-C20-C21 179°, 4.06

### O=C(N[C@H]1CCCCc2ccccc21)c1cc2[nH]ccc2cn1

1: O1-C2-N3-C4 -3°; C2-N3-C4-C5 135°; O1-C2-C15-C16 -4°, 0.00
2: O1-C2-N3-C4 7°; C2-N3-C4-C5 92°; O1-C2-C15-C16 1°, 0.30
3: O1-C2-N3-C4 -6°; C2-N3-C4-C5 144°; O1-C2-C15-C16 -3°, 1.61
4: O1-C2-N3-C4 -2°; C2-N3-C4-C5 -46°; O1-C2-C15-C16 2°; hydrogen bond N3-H···N23 2.14 Å, 1.97
5: O1-C2-N3-C4 -2°; C2-N3-C4-C5 131°; O1-C2-C15-C16 -2°, 2.32

### O=C(N[C@H]1CCCCc2ccccc2C1)[C@H]1C[C@H]2SCN[C@H]2C1

1: O1-C2-N3-C4 6°; C2-N3-C4-C5 85°; O1-C2-C16-C17 -64°; hydrogen bond N21-H···O1 2.09 Å, 0.00
2: O1-C2-N3-C4 -11°; C2-N3-C4-C5 167°; O1-C2-C16-C17 57°, 4.73
3: O1-C2-N3-C4 -1°; C2-N3-C4-C5 152°; O1-C2-C16-C17 -59°; hydrogen bond N21-H···O1 2.09 Å, 5.24
4: O1-C2-N3-C4 9°; C2-N3-C4-C5 78°; O1-C2-C16-C17 137°, 5.59
5: O1-C2-N3-C4 -2°; C2-N3-C4-C5 -65°; O1-C2-C16-C17 127°, 6.71

### O=C(N[C@H]1CCCCc2ccccc2C1)[C@H]1C[C@@H]2NCS[C@H]2C1

1: O1-C2-N3-C4 -7°; C2-N3-C4-C5 157°; O1-C2-C16-C17 -32°, 0.00
2: O1-C2-N3-C4 166°; C2-N3-C4-C5 154°; O1-C2-C16-C17 -16°, 0.61
3: O1-C2-N3-C4 0°; C2-N3-C4-C5 157°; O1-C2-C16-C17 -4°, 0.67
4: O1-C2-N3-C4 10°; C2-N3-C4-C5 83°; O1-C2-C16-C17 -71°, 1.14
5: O1-C2-N3-C4 -172°; C2-N3-C4-C5 90°; O1-C2-C16-C17 -102°, 1.62